## Geometry (computed, isolated molecules, Å, at the energy minimum)

### CCO[C@H]1C[C@H](Cc2ncccn2)OCN1, C11H17N3O2

Rotational constants (GHz): 0.869, 0.295, 0.249

33
CCO[C@H]1C[C@H](Cc2ncccn2)OCN1
C -3.37 2.48 0.05
H -0.33 0.35 -2.91
C 1.77 -2.23 3.18
H 1.45 1.30 0.42
H 2.13 -1.88 4.13
H -0.56 2.56 0.03
C 0.52 -3.67 1.80
C 0.52 1.00 -2.68
N 2.18 -1.54 2.11
H -2.68 3.19 0.50
H 0.11 0.29 0.99
H 3.01 -0.57 -0.05
O 1.53 0.23 -2.05
H -0.14 -4.51 1.64
C 0.58 0.72 0.10
C 0.93 -3.32 3.08
H -4.24 3.04 -0.30
H 2.47 -1.91 -1.07
N 0.04 2.10 -1.89
C 1.73 -1.97 0.92
N 0.91 -3.01 0.72
H 0.61 -3.87 3.95
C -2.73 1.75 -1.11
C -0.42 1.66 -0.57
H 0.19 -1.01 -1.11
C 1.03 -0.36 -0.86
H 0.77 2.79 -1.78
O -1.62 0.95 -0.70
H -3.69 1.77 0.81
C 2.16 -1.21 -0.30
H 0.95 1.38 -3.60
H -3.44 1.05 -1.56
H -2.40 2.44 -1.89

### O[C@H]1CO[C@H]2[C@@H](OC(F)(F)F)SOC[C@@H]3CCN[C@@]32[C@@H]1C(F)F, C12H16F5NO4S

Rotational constants (GHz): 0.320, 0.234, 0.186

39
O[C@H]1CO[C@H]2[C@@H](OC(F)(F)F)SOC[C@@H]3CCN[C@@]32[C@@H]1C(F)F
H 1.19 2.18 1.92
F -2.91 1.37 -0.30
H 1.52 2.50 -2.10
H 1.01 3.58 -0.04
N -0.62 1.19 1.56
F 3.01 -2.73 -2.07
C 2.00 -0.99 -0.20
C 0.16 2.94 0.18
H -0.92 -1.15 -0.85
H -3.38 -0.48 -0.86
H -0.25 3.10 2.34
S 3.35 0.12 -0.57
O 1.31 -1.46 -1.39
C 0.96 -0.46 0.78
H -0.72 -0.88 2.81
C -1.90 -1.25 1.04
C 1.43 1.59 -1.51
O 2.56 1.56 -0.61
H -2.67 -0.69 1.56
F -2.23 0.46 -2.17
H -0.65 1.73 -1.42
C -1.34 -0.44 -0.15
F 1.40 -3.65 -1.00
C -2.52 0.18 -0.87
H -1.59 1.47 1.44
H 1.46 0.73 -2.17
C 0.16 1.66 -0.69
C 0.17 2.42 1.61
C 1.70 -2.66 -1.85
O 0.45 -1.69 1.30
C -0.20 0.49 0.32
C -0.78 -1.61 2.00
O -2.58 -2.40 0.54
H -0.75 3.52 0.01
H 1.51 0.06 1.57
H -0.95 -2.60 2.40
F 1.06 -2.89 -2.98
H -1.92 -2.98 0.15
H 2.47 -1.84 0.29

### O=C(O)[C@H](C[C@H]1CO1)c1ccc(C(F)(F)F)cc1, C12H11F3O3

Rotational constants (GHz): 0.623, 0.235, 0.195

29
O=C(O)[C@H](C[C@H]1CO1)c1ccc(C(F)(F)F)cc1
O 1.40 0.93 -3.12
H -0.32 2.96 -1.89
H 0.58 2.00 1.59
C -0.16 -0.24 -0.58
C 0.30 0.53 -2.87
F -0.15 -4.13 2.49
H -1.54 0.76 -1.85
C 1.16 -0.48 -0.19
F 0.62 -2.52 3.70
C -0.94 2.59 0.11
C -0.48 0.83 -1.61
C -0.13 2.23 -1.10
O -0.47 3.71 0.87
H 2.47 -1.61 1.08
F 1.94 -3.61 2.39
O -0.39 -0.29 -3.70
H -1.10 2.26 2.29
H -1.71 -2.46 1.47
C -1.19 -0.96 0.03
C -0.91 -1.90 1.01
C -0.42 2.41 1.46
C 1.45 -1.42 0.79
H -2.21 -0.79 -0.27
C 0.41 -2.13 1.39
C 0.71 -3.10 2.49
H 1.96 0.07 -0.67
H 0.93 2.28 -0.86
H 0.19 -0.46 -4.45
H -2.02 2.58 -0.01